## Calculated electron affinities of radicals (gas phase, 298.15 K, machine-learned potential, ±0.03 eV)

{"radical": "[O]CCc1cncc(C(=O)c2conn2)c1", "anion": "O=C(c1cncc(CC[O-])c1)c1conn1", "electron_affinity_ev": 2.470}